**Isomers (calculated, gas phase, 298.15 K)**

**C14H21NO2S (±0.012 eV)**

isomer                                               enthalpy above the lowest of these (eV)
C=C[C@@H]1C[C@@H]2C[C@@H]3CCSC[C@H]3O[C@@]21NC(C)=O  0.000
C=C[C@@H]1C[C@@H]2C[C@H]3CCSC[C@@H]3O[C@]21NC(C)=O   0.520
C=C[C@@H]1C[C@H]2C[C@@H]3CCSC[C@@H]3O[C@@]21NC(C)=O  0.625
C=C[C@@H]1C[C@@H]2C[C@@H]3CCSC[C@@H]3O[C@]21NC(C)=O  0.693

**C6H13NO3S2 (±0.02 eV)**

isomer                                enthalpy above the lowest of these (eV)
CSCN(C)C(=O)CS(C)(=O)=O               0.000
CSCC(=O)N(C)CS(C)(=O)=O               0.041
CS(=O)(=O)[C@@H]1CN[C@@H](O)C[C@H]1S  0.124
NC[C@@H]1C[C@@H](OCO)S[C@@H](O)S1     0.429
CN(C)CSC(=O)CS(C)(=O)=O               0.497
CS[C@@H]1CN(S(C)(=O)=O)CCO1           0.619
CN(C)CC(=O)SCS(C)(=O)=O               0.624
CO/C(CS(C)(=O)=O)=N/CSC               0.854
CSN1CCO[C@@H](S(C)(=O)=O)C1           1.220
CN(/C=C/S(C)(=O)=O)C[S@@](C)=O        1.711

**C6H4N4O (±0.02 eV)**

isomer               enthalpy above the lowest of these (eV)
O=Cn1cnc2ccnnc21     0.000
N#Cc1cc(/C=N/O)ncn1  1.174
CNC#Cc1onnc1C#N      3.245

**C7H11NOS (±0.009 eV)**

isomer            enthalpy above the lowest of these (eV)
CC#CC/N=C(\CS)OC  0.000
CC#CC/N=C(/CS)OC  0.193

**C12H16BNO3 (±0.03 eV)**

isomer                              enthalpy above the lowest of these (eV)
C=C[C@@H](OC/C=C/c1ccc(N)cc1)B(O)O  0.000
C=C[C@@H](N/C=C/c1ccc(OC)cc1)B(O)O  0.179

**C9H16O2S (±0.01 eV)**

isomer                           enthalpy above the lowest of these (eV)
CS[C@@H]1C[C@@H](C(C)(C)C)OC1=O  0.000
CS[C@@H]1C[C@H](C(C)(C)C)OC1=O   0.051

**C13H17Br2F4N2PS (±0.014 eV)**

isomer                                                enthalpy above the lowest of these (eV)
C[C@@H](CC(F)F)C(F)(F)c1cc(Br)c([P@@](CS)CCN)c(Br)n1  0.000
C[C@@H](CC(F)F)C(F)(F)c1cc(Br)c([P@](CS)CCN)c(Br)n1   0.027

**C6H12ClNO (±0.008 eV)**

isomer           enthalpy above the lowest of these (eV)
CC/C(=N\CCCl)OC  0.000
CC/C(=N/CCCl)OC  0.160